Isomers (computed, isolated molecules, 298.15 K)

**C16H23N5OS (±0.3 kcal/mol)**

isomer: ΔH relative to the lowest isomer listed (kcal/mol)
- COc1cc([C@@H](C)n2cccn2)cc([C@H](NN)[C@@H]2CCSN2)c1: 0.0
- COc1cc([C@@H](NN)[C@H]2CCSN2)cc([C@@H](C)n2cccn2)c1: 2.1
- COc1cc([C@@H](NN)[C@@H]2CCSN2)cc([C@@H](C)n2cccn2)c1: 3.1
- COc1cc([C@@H](C)n2cccn2)cc([C@H](NN)[C@H]2CCSN2)c1: 4.2

**C4H6ClN (±0.3 kcal/mol)**

- N=C/C=C/CCl: 0.0
- C=C/C=N/CCl: 5.3

**C10H17NOSi (±0.6 kcal/mol)**

- Cc1ccc(CO[SiH2]N(C)C)cc1: 0.0
- C[Si](C)(C)[C@H]1C=C[C@@H](C(N)=O)C=C1: 9.6

**C11H10 (±0.2 kcal/mol)**

- C#C/C=C\Cc1ccccc1: 0.0
- C#C/C=C/Cc1ccccc1: 0.4